# Calculated bonds broken and formed (isolated molecules, 298.15 K, bond dissociation enthalpies in kcal/mol, machine-learned potential, ±0.5 kcal/mol)

N#Cc1ccc(C(=CCC(=O)O)C2CC2)cc1 + CCl → C + N#Cc1ccc(C(=CCC(=O)O)C2CC2)c(Cl)c1
Broken: H-C in N#Cc1ccc(C(=CCC(=O)O)C2CC2)cc1 112.9, C-Cl in CCl 83.6
Formed: H-C in C 104.7, C-Cl in N#Cc1ccc(C(=CCC(=O)O)C2CC2)c(Cl)c1 95.5
ΔH = 196.5 - 200.2 = -3.7 kcal/mol

NC(=O)C(=CC1CC1)C1CC1 + Br → NBr + O=CC(=CC1CC1)C1CC1
Broken: N-C in NC(=O)C(=CC1CC1)C1CC1 97.6, Br-H in Br 87.2
Formed: N-Br in NBr 52.1, C-H in O=CC(=CC1CC1)C1CC1 90.4
ΔH = 184.8 - 142.5 = 42.3 kcal/mol

O=C(O)C=C(C(=O)O)C1CC1 + F → O=C(O)C(=CF)C1CC1 + O=CO
Broken: C-C in O=C(O)C=C(C(=O)O)C1CC1 100.9, F-H in F 136.3
Formed: C-F in O=C(O)C(=CF)C1CC1 124.5, C-H in O=CO 98.4
ΔH = 237.2 - 222.9 = 14.3 kcal/mol